Conformers, calculated (isolated molecules, atoms numbered as in the SMILES, hydrogens last, ±0.4 kJ/mol)

**NC(=O)N1CCC(C2CC2)CC1**

| conformer | shape | ΔE (kJ/mol) |
| --- | --- | --- |
| 1 | H13-N1-C2-O3 145°; N1-C2-N4-C5 5°; C6-C7-C8-C9 83° | 0.0 |
| 2 | H13-N1-C2-O3 146°; N1-C2-N4-C5 -172°; C6-C7-C8-C9 83° | 3.8 |
| 3 | H13-N1-C2-O3 14°; N1-C2-N4-C5 -27°; C6-C7-C8-C9 -152° | 3.9 |
| 4 | H13-N1-C2-O3 14°; N1-C2-N4-C5 -171°; C6-C7-C8-C9 153° | 4.6 |
| 5 | H13-N1-C2-O3 -147°; N1-C2-N4-C5 23°; C6-C7-C8-C9 -152° | 5.9 |

**C=C(C)CCc1ccccc1**

| conformer | shape | ΔE (kJ/mol) |
| --- | --- | --- |
| 1 | C1-C2-C4-C5 1°; C2-C4-C5-C6 180°; C4-C5-C6-C7 -89° | 0.0 |
| 2 | C1-C2-C4-C5 -109°; C2-C4-C5-C6 66°; C4-C5-C6-C7 -95° | 0.6 |
| 3 | C1-C2-C4-C5 112°; C2-C4-C5-C6 -62°; C4-C5-C6-C7 106° | 0.7 |
| 4 | C1-C2-C4-C5 5°; C2-C4-C5-C6 68°; C4-C5-C6-C7 -133° | 5.0 |
| 5 | C1-C2-C4-C5 2°; C2-C4-C5-C6 67°; C4-C5-C6-C7 23° | 5.7 |